# Bond strengths of C#CCSCC(=O)O (calculated, gas phase, 298.15 K, from a machine-learned potential, ±0.5 kcal/mol)

| bond | radicals formed | bond dissociation enthalpy (kcal/mol) |
| --- | --- | --- |
| C-C | [C]#C + [CH2]SCC(=O)O | 117.4 |
| C-S | C#C[CH2] + O=C(O)C[S] | 63.2 |
| C-S | C#CC[S] + [CH2]C(=O)O | 70.2 |
| C-C | C#CCS[CH2] + O=[C]O | 84.8 |
| C-O | C#CCSC[C]=O + hydroxyl radical ([OH]) | 107.9 |
| C-H | [C]#CCSCC(=O)O + hydrogen atom ([H]) | 133.3 |
| C-H | C#C[CH]SCC(=O)O + hydrogen atom ([H]) | 84.2 |
| C-H | C#CCS[CH]C(=O)O + hydrogen atom ([H]) | 87.2 |
| O-H | C#CCSCC([O])=O + hydrogen atom ([H]) | 107.6 |